Reaction enthalpies from bond strengths (calculated, gas phase, 298.15 K, bond dissociation enthalpies in kJ/mol, from a machine-learned potential, ±3 kJ/mol)

N#Cc1ccc(CC(C(=O)O)C2CC2)cc1 + ammonia, N → aminocyclopropane, NC1CC1 + N#Cc1ccc(CCC(=O)O)cc1; broken C-C in N#Cc1ccc(CC(C(=O)O)C2CC2)cc1 389.0, N-H in ammonia, N 448.6; formed C-N in aminocyclopropane, NC1CC1 400.2, C-H in N#Cc1ccc(CCC(=O)O)cc1 395.5; ΔH 837.6 - 795.7 = 41.9 kJ/mol